**Isomers, calculated (isolated molecules, 298.15 K, from a machine-learned potential, ±1 kJ/mol)**

C12H12Cl2S

isomer: relative enthalpy (kJ/mol)
- C=C[C@@H](S/C=C/CCl)c1ccc(Cl)cc1: 0.8
- C=C[C@@H](S/C=C\CCl)c1ccc(Cl)cc1: 0.0

C5H8BNO4

- NC(=O)CC(=O)/C=C/B(O)O: 6.1
- NC(=O)CC(=O)/C=C\B(O)O: 0.0

C8H13N

- CC(C)(C)C/C=C/C#N: 2.3
- CC(C)(C)C/C=C\C#N: 0.0

C12H20BFN2O2

- C#C[C@@H]1C[C@@]2(F)CCN[C@]2(B(O)O)C[C@H]1N(C)C: 8.8
- C#C[C@@H]1C[C@@]2(F)CCN[C@]2(B(O)O)C[C@@H]1N(C)C: 1.7
- C#C[C@@H]1C[C@@]2(F)CCN[C@@]2(B(O)O)C[C@@H]1N(C)C: 0.0

C12H21N5O4S2

- CSc1cc(N)cc(O[C@@](C)(/C=N\O)S(N)(=O)=O)c1N(C)CN: 3.8
- CSc1cc(N)cc(O[C@@](C)(/C=N/O)S(N)(=O)=O)c1N(C)CN: 0.0

C6H6ClNO

- N#CC/C=C\C(=O)CCl: 6.1
- N#CC/C=C/C(=O)CCl: 0.0